Computed positions (Å) and forces (eV/Å, ±0.009), distorted molecules. Atoms in the order of the SMILES, hydrogens last

C#CCCN(C=O)CC(C)(C)C

Energy above the relaxed shape: 0.62 eV

29
positions, forces
C -3.15 -0.91 2.05 -0.07 -0.97 2.40
C -3.12 -0.47 0.96 0.15 1.07 -3.16
C -3.07 0.03 -0.43 0.07 -0.92 -0.14
C -1.69 0.58 -0.81 -0.28 -0.37 1.51
N -0.67 -0.42 -0.77 2.02 -1.43 1.46
C -0.59 -1.41 -1.70 -4.74 3.91 -2.63
O -1.34 -1.38 -2.71 1.57 -0.58 1.77
C 0.25 -0.51 0.43 0.04 -1.03 -2.58
C 1.53 0.29 0.24 1.21 -0.73 1.52
C 2.32 0.11 1.58 0.56 -1.11 -0.18
C 2.40 -0.23 -0.90 -1.29 -0.49 0.07
C 1.27 1.75 0.07 0.11 0.57 -1.34
H -3.19 -1.33 3.02 0.00 -0.06 0.29
H -3.78 0.83 -0.54 -0.45 0.21 -0.15
H -3.32 -0.79 -1.14 0.08 0.68 0.55
H -1.45 1.36 -0.08 0.14 -0.12 -0.26
H -1.73 0.99 -1.77 -0.15 0.62 -1.41
H 0.11 -2.13 -1.54 2.32 -2.36 0.61
H -0.30 -0.20 1.26 -0.71 0.50 1.31
H 0.51 -1.59 0.56 -0.21 0.82 -0.06
H 2.62 -0.98 1.76 -0.58 1.38 -0.25
H 1.77 0.49 2.45 0.09 -0.15 -0.28
H 3.26 0.67 1.50 -0.22 -0.05 0.10
H 3.31 0.29 -0.98 0.99 0.80 0.03
H 1.86 -0.12 -1.84 -0.05 0.00 -0.31
H 2.64 -1.27 -0.77 -0.01 -0.46 0.08
H 0.75 1.94 -0.87 -0.12 0.03 0.09
H 2.19 2.34 0.01 0.16 -0.18 0.12
H 0.69 2.14 0.87 -0.65 0.43 0.81

OB(O)[C@@H]1C[C@@H]1c1ccncc1

Energy above the relaxed shape: 8.05 eV

22
positions, forces
O -1.84 0.56 0.90 -15.37 10.52 -9.34
B -1.97 0.64 -0.53 -1.07 1.11 4.00
O -2.93 1.42 -1.09 -1.07 0.68 0.53
C -1.27 -0.14 -1.52 4.59 -4.15 3.22
C -0.77 -1.55 -1.25 -1.20 -2.00 -1.40
C 0.45 -0.67 -1.37 -7.82 -2.75 9.60
C 0.95 -0.24 -0.07 2.80 4.06 -0.37
C 1.56 1.04 -0.02 0.80 1.01 2.26
C 2.25 1.42 1.45 -2.45 7.10 -16.42
N 2.17 0.67 2.28 2.35 -6.53 13.62
C 1.81 -0.58 2.29 -3.17 2.99 -9.97
C 1.08 -0.93 1.13 -0.23 -5.81 0.12
H -1.25 0.16 1.18 14.92 -10.21 7.03
H -3.59 1.77 -0.48 0.55 -0.06 -0.16
H -1.35 0.08 -2.45 -0.78 1.26 -5.55
H -0.89 -2.31 -2.14 -0.07 1.42 2.05
H -1.20 -1.96 -0.21 1.72 0.75 -2.37
H 0.83 -0.36 -2.15 3.84 2.25 -7.54
H 1.49 1.87 -0.81 0.17 -1.67 1.08
H 2.65 2.37 1.28 1.02 1.84 1.17
H 1.69 -1.07 3.06 -0.42 -4.69 7.53
H 0.70 -2.10 0.99 0.91 2.89 0.89

COC(=O)c1ccnc(Br)n1

Energy above the relaxed shape: 3.37 eV

16
positions, forces
C -2.05 -2.32 0.39 -2.14 -1.45 -5.80
O -1.05 -1.41 -0.20 -2.00 -4.80 -2.06
C -0.73 -0.58 0.63 -1.03 6.80 5.50
O -1.38 -0.36 1.74 3.20 -0.84 -3.74
C 0.28 0.49 0.08 -0.09 -4.11 -2.84
C 0.71 1.50 0.82 2.86 -0.36 -4.48
C 1.80 2.19 0.22 -1.59 0.13 -2.71
N 2.08 1.95 -1.06 2.40 3.30 1.81
C 1.62 0.89 -1.72 6.68 6.81 -2.20
Br 2.49 0.57 -3.33 0.30 -0.13 -1.02
N 0.87 0.14 -1.28 -10.30 -7.60 7.25
H -1.74 -2.73 1.25 1.22 -1.13 3.08
H -2.34 -3.18 -0.38 1.63 1.70 1.22
H -3.03 -1.89 0.43 -0.14 1.13 0.64
H 0.51 1.51 1.77 -1.63 0.64 5.32
H 2.16 3.11 0.67 0.64 -0.09 0.03

O=[N+]([O-])C/N=C/c1ccncc1

Energy above the relaxed shape: 11.06 eV

19
positions, forces
O -0.16 -1.89 -4.26 -6.48 -11.02 -14.26
N 0.11 -1.14 -3.58 8.46 6.53 17.79
O 1.08 -1.60 -2.61 -0.55 2.18 -2.42
C -0.71 -0.16 -2.58 -1.26 0.95 -10.20
N -0.58 -0.49 -1.34 -6.98 -10.57 -4.31
C -0.04 0.19 -0.64 8.35 17.32 8.24
C 0.07 0.49 0.79 2.16 -4.52 3.89
C -0.24 -0.83 1.50 1.08 5.85 1.37
C -0.15 -0.75 2.84 -1.57 -0.41 6.19
N 0.37 0.42 3.74 -4.39 -10.40 1.58
C 0.71 1.31 3.03 6.87 9.06 -1.03
C 0.83 1.45 1.70 -3.13 0.02 -11.20
H -0.26 0.70 -3.21 -0.76 0.24 2.72
H -1.66 -0.40 -3.09 -0.11 0.54 1.04
H 0.32 1.37 -1.21 -0.13 -2.50 1.07
H -0.94 -1.49 1.18 -1.35 -2.34 -1.73
H -0.74 -1.55 3.55 1.99 1.95 -1.94
H 1.46 2.10 3.48 -1.92 -0.74 0.07
H 1.12 2.40 0.93 -0.29 -2.16 3.13

C=C/C=C(\B(O)O)C(=O)c1cccs1

Energy above the relaxed shape: 7.84 eV

23
positions, forces
C -1.47 -1.51 2.83 -4.92 -8.38 1.46
C -0.97 -0.39 2.59 -1.02 -2.42 -11.99
C -0.66 -0.18 1.01 1.81 7.50 5.63
C -0.16 1.12 0.53 -2.18 -10.19 -3.09
B 0.40 2.16 1.42 0.33 3.08 -1.58
O 0.55 3.44 0.89 -1.69 -1.59 -1.52
O 0.65 1.80 2.68 0.93 5.42 2.93
C -0.10 0.93 -1.05 1.57 10.78 2.00
O -0.13 2.24 -1.47 -0.72 -4.41 0.07
C 0.42 -0.01 -1.95 -1.70 2.86 4.77
C 0.89 -1.18 -1.54 1.07 0.72 5.94
C 1.03 -1.95 -2.50 1.28 -9.14 -11.31
C 0.47 -1.40 -3.84 2.73 -3.81 4.06
S 0.09 0.09 -3.49 -2.46 3.89 -3.90
H -1.84 -2.37 2.02 1.13 2.68 1.84
H -1.79 -1.86 3.87 0.83 0.58 -1.20
H -0.54 0.15 3.18 4.23 6.49 6.72
H -1.09 -0.81 0.37 -1.46 -2.87 -2.41
H 0.06 3.34 -0.06 1.75 0.30 2.38
H 0.76 2.85 3.11 -0.15 -4.52 -1.28
H 1.24 -1.56 -0.63 -0.07 0.74 1.41
H 1.54 -3.04 -2.52 -1.43 2.70 0.24
H 0.36 -1.90 -4.75 0.12 -0.41 -1.15

CC(=O)O[C@@H]1CC[C@H](C(N)=O)C1=O

Energy above the relaxed shape: 6.14 eV

24
positions, forces
C -1.32 2.43 2.27 -7.59 -5.40 1.09
C -0.78 1.48 1.23 5.93 3.71 12.34
O -1.27 0.94 0.43 -6.78 -5.46 -10.93
O 0.47 1.04 1.69 -0.36 1.66 -0.64
C 1.05 0.17 0.75 1.49 -2.25 3.46
C 1.59 0.64 -0.52 -10.46 -3.66 -3.38
C 1.69 -0.78 -1.31 -1.24 5.60 -3.99
C 0.38 -1.47 -0.98 11.11 -2.70 5.62
C -0.62 -1.29 -1.77 -10.93 2.33 -8.84
N -1.88 -1.84 -1.28 8.50 -0.18 0.88
O -0.59 -0.73 -2.93 -0.09 -1.84 3.86
C 0.21 -1.09 0.50 0.30 0.53 -2.47
O -0.50 -1.75 1.17 -1.06 -0.66 2.67
H -1.35 2.12 3.43 0.33 0.11 -3.01
H -2.50 2.61 1.90 3.28 -0.06 1.21
H -0.78 3.19 2.18 3.82 6.73 -0.30
H 1.91 -0.14 1.37 -0.11 -0.60 -0.39
H 0.62 1.27 -0.92 2.89 -1.07 0.03
H 2.38 1.11 -0.40 7.07 4.47 0.51
H 1.75 -0.55 -2.50 -0.47 -0.39 2.62
H 2.68 -1.03 -1.14 1.35 -2.17 1.13
H 0.72 -2.52 -1.10 -0.97 -0.01 0.76
H -2.61 -1.61 -1.75 -5.82 1.72 -3.63
H -1.92 -2.17 -0.37 -0.18 -0.40 1.39